A relaxed molecule: calculated positions (Å); atoms in no particular order

atom x y z
C1 0.10 0.28 0.23
C2 -0.27 -0.72 -0.60
N3 -1.97 -1.84 -1.82
H4 -2.96 -1.81 -2.03
H5 -2.36 -0.14 -0.68
H6 2.81 1.61 1.86
C7 1.45 0.48 0.70
H8 2.20 -0.23 0.37
C9 1.79 1.49 1.52
H10 0.45 -1.44 -0.96
H11 -0.65 0.99 0.57
C12 -1.64 -0.88 -1.04
H13 1.06 2.20 1.86

Bonds of each atom but hydrogen, with their lengths:
C1: C2 1.35, C7 1.44, H11 1.09
C2: C1 1.35, H10 1.08, C12 1.45
N3: H4 1.01, C12 1.28
C7: C1 1.44, H8 1.08, C9 1.34
C9: H6 1.08, C7 1.34, H13 1.07
C12: C2 1.45, N3 1.28, H5 1.09

Double bonds: C1=C2, N3=C12, C7=C9

SMILES: C=C/C=C/C=N

Atoms in the order of the SMILES: C9, C7, C1, C2, C12, N3